# Conformers of FC[C@@H](Cl)CCC(F)(F)F, computed (isolated molecules, atoms numbered as in the SMILES, hydrogens last, ±0.1 kcal/mol)

{"conformer": "1", "shape": "F1-C2-C3-Cl4 176°; C2-C3-C5-C6 176°; C3-C5-C6-C7 -177°; C5-C6-C7-F8 -180°", "energy_above_the_lowest_kcal_per_mol": 0.00}
{"conformer": "2", "shape": "F1-C2-C3-Cl4 -178°; C2-C3-C5-C6 -57°; C3-C5-C6-C7 -177°; C5-C6-C7-F8 -60°", "energy_above_the_lowest_kcal_per_mol": 0.61}
{"conformer": "3", "shape": "F1-C2-C3-Cl4 64°; C2-C3-C5-C6 177°; C3-C5-C6-C7 -176°; C5-C6-C7-F8 180°", "energy_above_the_lowest_kcal_per_mol": 1.14}
{"conformer": "4", "shape": "F1-C2-C3-Cl4 -69°; C2-C3-C5-C6 177°; C3-C5-C6-C7 -70°; C5-C6-C7-F8 -53°", "energy_above_the_lowest_kcal_per_mol": 1.23}
{"conformer": "5", "shape": "F1-C2-C3-Cl4 170°; C2-C3-C5-C6 66°; C3-C5-C6-C7 172°; C5-C6-C7-F8 180°", "energy_above_the_lowest_kcal_per_mol": 1.40}